Calculated conformers of O=C(O)Cc1cccnc1CCl (gas phase, atoms numbered as in the SMILES, hydrogens last, from a machine-learned potential, ±0.004 eV):

conformer: shape | relative energy (eV)
1: O1-C2-O3-H13 1°; O1-C2-C4-C5 19°; C2-C4-C5-C6 102°; N9-C10-C11-Cl12 106° | 0.000
2: O1-C2-O3-H13 -1°; O1-C2-C4-C5 90°; C2-C4-C5-C6 93°; N9-C10-C11-Cl12 103° | 0.006
3: O1-C2-O3-H13 -1°; O1-C2-C4-C5 99°; C2-C4-C5-C6 -81°; N9-C10-C11-Cl12 -105° | 0.017
4: O1-C2-O3-H13 1°; O1-C2-C4-C5 -22°; C2-C4-C5-C6 78°; N9-C10-C11-Cl12 -113° | 0.039